**Conformers, calculated (gas phase, atoms numbered as in the SMILES, hydrogens last, ±0.1 kcal/mol)**

CN(c1cnncc1SC(=O)CCl)[C@H](CCO)S(N)(=O)=O

| conformer | shape | energy above the lowest (kcal/mol) |
| --- | --- | --- |
| 1 | C1-N2-C3-C4 143°; C7-C8-S9-C10 82°; C8-S9-C10-O11 -10°; S9-C10-C12-Cl13 157°; C1-N2-C14-C15 -134°; hydrogen bond N19-H···O11 1.98 Å | 0.00 |
| 2 | C1-N2-C3-C4 22°; C7-C8-S9-C10 81°; C8-S9-C10-O11 5°; S9-C10-C12-Cl13 -15°; C1-N2-C14-C15 63° | 1.22 |
| 3 | C1-N2-C3-C4 -144°; C7-C8-S9-C10 -77°; C8-S9-C10-O11 12°; S9-C10-C12-Cl13 -24°; C1-N2-C14-C15 60° | 2.94 |
| 4 | C1-N2-C3-C4 -57°; C7-C8-S9-C10 -62°; C8-S9-C10-O11 -9°; S9-C10-C12-Cl13 -89°; C1-N2-C14-C15 -160°; hydrogen bond O17-H···O20 1.98 Å; hydrogen bond N19-H···O17 2.16 Å | 3.93 |

CN(c1cnncn1)[C@H]1C[C@H](Cl)[C@]2(Cl)CCN[C@@H]12

| conformer | shape | energy above the lowest (kcal/mol) |
| --- | --- | --- |
| 1 | C1-N2-C3-C4 177°; C1-N2-C9-C10 -5° | 0.00 |
| 2 | C1-N2-C3-C4 1°; C1-N2-C9-C10 -34° | 1.12 |
| 3 | C1-N2-C3-C4 28°; C1-N2-C9-C10 -145° | 1.70 |
| 4 | C1-N2-C3-C4 -1°; C1-N2-C9-C10 168° | 3.52 |

CN(c1cnncn1)[C@H]1C[C@H](Cl)[C@@]2(Cl)CCN[C@H]12

| conformer | shape | energy above the lowest (kcal/mol) |
| --- | --- | --- |
| 1 | C1-N2-C3-C4 -7°; C1-N2-C9-C10 136° | 0.00 |
| 2 | C1-N2-C3-C4 5°; C1-N2-C9-C10 -61° | 0.90 |
| 3 | C1-N2-C3-C4 174°; C1-N2-C9-C10 -95° | 1.41 |
| 4 | C1-N2-C3-C4 180°; C1-N2-C9-C10 -66° | 1.78 |

CN(c1cnncn1)[C@H]1C[C@H](Cl)[C@@]2(Cl)CCN[C@@H]12

| conformer | shape | energy above the lowest (kcal/mol) |
| --- | --- | --- |
| 1 | C1-N2-C3-C4 12°; C1-N2-C9-C10 -32° | 0.00 |
| 2 | C1-N2-C3-C4 -171°; C1-N2-C9-C10 -30° | 1.18 |
| 3 | C1-N2-C3-C4 -174°; C1-N2-C9-C10 -21° | 3.45 |